# Interaction energies (calculated, isolated molecules, molecules kept rigid in the shapes that they have in contact, zero with the same shapes far apart, ±0.4 kJ/mol)

## hydrogen cyanide, C#N and carbon disulfide, S=C=S, C···S

distance (Å): energy (kJ/mol)
- 3.37: -3
- 3.57: -6
- 3.77: -7
- 3.97: -7
- 4.17: -6
- 4.47: -4
- 4.77: -3
- 5.27: -2
- 5.77: -1
- 6.77: 0
- 7.77: 0
- 9.77: 0

## N#C[C@@H]1C=N1 and acetonitrile, CC#N, C···N

- 2.59: -19
- 2.79: -31
- 2.99: -34
- 3.19: -32
- 3.39: -29
- 3.69: -24
- 3.99: -19
- 4.49: -13
- 4.99: -9
- 5.99: -5
- 6.99: -3
- 8.99: -1

## CC[C@@H](C)SC and dimethylamine, CNC, S···C

- 3.48: -8
- 3.68: -17
- 3.88: -19
- 4.08: -17
- 4.28: -15
- 4.58: -12
- 4.88: -9
- 5.38: -5
- 5.88: -3
- 6.88: -1
- 7.88: -1
- 9.88: 0

## C[Si](C)(C)CCl and OC=O, Cl···H

- 1.88: -12
- 2.08: -28
- 2.28: -31
- 2.48: -29
- 2.68: -26
- 2.98: -20
- 3.28: -15
- 3.78: -9
- 4.28: -6
- 5.28: -3
- 6.28: -1
- 8.28: -1